# Bond dissociation enthalpy by substituent (computed, gas phase, 298.15 K, ±0.6 kcal/mol)

substituent	molecule	product	bond dissociation enthalpy (kcal/mol)
dimethylamino	CN(C)c1ccc2ccccc2n1	CN(C)c1[c]cc2ccccc2n1 + [H]	110.5
phenyl	c1ccc(-c2ccc3ccccc3n2)cc1	[c]1cc2ccccc2nc1-c1ccccc1 + [H]	111.5
tert-butyl	CC(C)(C)c1ccc2ccccc2n1	CC(C)(C)c1[c]cc2ccccc2n1 + [H]	111.6
vinyl	C=Cc1ccc2ccccc2n1	C=Cc1[c]cc2ccccc2n1 + [H]	112.1
isopropyl	CC(C)c1ccc2ccccc2n1	CC(C)c1[c]cc2ccccc2n1 + [H]	112.5
methyl	Cc1ccc2ccccc2n1	Cc1[c]cc2ccccc2n1 + [H]	112.6
amino	Nc1ccc2ccccc2n1	Nc1[c]cc2ccccc2n1 + [H]	112.7
ethyl	CCc1ccc2ccccc2n1	CCc1[c]cc2ccccc2n1 + [H]	112.7
aminomethyl	NCc1ccc2ccccc2n1	NCc1[c]cc2ccccc2n1 + [H]	112.8
cyclopropyl	c1ccc2nc(C3CC3)ccc2c1	[c]1cc2ccccc2nc1C1CC1 + [H]	112.9
benzyl	c1ccc(Cc2ccc3ccccc3n2)cc1	[c]1cc2ccccc2nc1Cc1ccccc1 + [H]	113.1
H	c1ccc2ncccc2c1	[c]1cnc2ccccc2c1 + [H]	113.3
hydroxymethyl	OCc1ccc2ccccc2n1	OCc1[c]cc2ccccc2n1 + [H]	113.4
methylthio	CSc1ccc2ccccc2n1	CSc1[c]cc2ccccc2n1 + [H]	113.6
mercapto	Sc1ccc2ccccc2n1	Sc1[c]cc2ccccc2n1 + [H]	113.6
acetamido	CC(=O)Nc1ccc2ccccc2n1	CC(=O)Nc1[c]cc2ccccc2n1 + [H]	114.0
ethynyl	C#Cc1ccc2ccccc2n1	C#Cc1[c]cc2ccccc2n1 + [H]	114.0
acetoxy	CC(=O)Oc1ccc2ccccc2n1	CC(=O)Oc1[c]cc2ccccc2n1 + [H]	114.2
trifluoromethyl	FC(F)(F)c1ccc2ccccc2n1	FC(F)(F)c1[c]cc2ccccc2n1 + [H]	114.4
bromo	Brc1ccc2ccccc2n1	Brc1[c]cc2ccccc2n1 + [H]	114.5
methoxy	COc1ccc2ccccc2n1	COc1[c]cc2ccccc2n1 + [H]	114.6
chloro	Clc1ccc2ccccc2n1	Clc1[c]cc2ccccc2n1 + [H]	114.6
hydroxy	Oc1ccc2ccccc2n1	Oc1[c]cc2ccccc2n1 + [H]	114.8
cyano	N#Cc1ccc2ccccc2n1	N#Cc1[c]cc2ccccc2n1 + [H]	114.8
methoxycarbonyl	COC(=O)c1ccc2ccccc2n1	COC(=O)c1[c]cc2ccccc2n1 + [H]	115.0
fluoro	Fc1ccc2ccccc2n1	Fc1[c]cc2ccccc2n1 + [H]	115.0
acetyl	CC(=O)c1ccc2ccccc2n1	CC(=O)c1[c]cc2ccccc2n1 + [H]	115.1
formyl	O=Cc1ccc2ccccc2n1	O=Cc1[c]cc2ccccc2n1 + [H]	115.3
nitro	O=[N+]([O-])c1ccc2ccccc2n1	O=[N+]([O-])c1[c]cc2ccccc2n1 + [H]	115.4
carbamoyl	NC(=O)c1ccc2ccccc2n1	NC(=O)c1[c]cc2ccccc2n1 + [H]	115.7
methylsulfonyl	CS(=O)(=O)c1ccc2ccccc2n1	CS(=O)(=O)c1[c]cc2ccccc2n1 + [H]	115.8
carboxy	O=C(O)c1ccc2ccccc2n1	O=C(O)c1[c]cc2ccccc2n1 + [H]	116.0